Computed heats of reaction (isolated molecules, 298.15 K, ±0.6 kcal/mol):

| reaction | type | heat of reaction (kcal/mol) |
| --- | --- | --- |
| COC1CCC(O)C1 + chlorine, ClCl → COC1(Cl)CCC(O)C1 + hydrogen chloride, Cl | chlorination of a saturated carbon | -33.9 |
| COC1CCC(O)C1 → COC1CCC(=O)C1 + hydrogen, [H][H] | loss of hydrogen from the alcohol | 13.3 |
| CN(C)CC=CN + hydrogen chloride, Cl → CN(C)CC(Cl)CN | addition of hydrogen chloride to the C=C bond | -9.2 |
| O=CCOC(=O)C(O)Cc1ccccc1 + chlorine, ClCl → O=CCOC(=O)C(O)Cc1ccc(Cl)cc1 + hydrogen chloride, Cl | chlorination of the aromatic ring | -29.3 |
| O=CCOC(=O)C(O)Cc1ccccc1 + chlorine, ClCl → O=CCOC(=O)C(O)(Cl)Cc1ccccc1 + hydrogen chloride, Cl | chlorination of a saturated carbon | -31.6 |
| N#CCC=CC(=O)C[SiH3] + hydrogen chloride, Cl → N#CCC(Cl)CC(=O)C[SiH3] | addition of hydrogen chloride to the C=C bond | -14.0 |
| N#CCC=CC(=O)C[SiH3] + hydrogen chloride, Cl → N#CCCC(Cl)C(=O)C[SiH3] | addition of hydrogen chloride to the C=C bond | -12.1 |